## Conformers, computed (isolated molecules, atoms numbered as in the SMILES, hydrogens last, ±0.1 kcal/mol)

### CN([C@@H]1CCCC[C@@H]1NCS)[C@]12CC[C@]1(N)CCS2

| conformer | shape | relative energy (kcal/mol) |
| --- | --- | --- |
| 1 | C1-N2-C3-C4 36°; C7-C8-N9-C10 139°; C8-N9-C10-S11 -67°; N9-C10-S11-H36 172°; C1-N2-C12-C13 -71°; N2 on C3 equatorial; N9 on C8 axial | 0.00 |
| 2 | C1-N2-C3-C4 47°; C7-C8-N9-C10 65°; C8-N9-C10-S11 179°; N9-C10-S11-H36 -57°; C1-N2-C12-C13 46°; N2 on C3 equatorial; N9 on C8 axial | 0.19 |
| 3 | C1-N2-C3-C4 -156°; C7-C8-N9-C10 175°; C8-N9-C10-S11 -56°; N9-C10-S11-H36 83°; C1-N2-C12-C13 56°; N2 on C3 equatorial; N9 on C8 axial | 0.20 |
| 4 | C1-N2-C3-C4 48°; C7-C8-N9-C10 60°; C8-N9-C10-S11 168°; N9-C10-S11-H36 154°; C1-N2-C12-C13 47°; N2 on C3 equatorial; N9 on C8 axial | 1.53 |
| 5 | C1-N2-C3-C4 33°; C7-C8-N9-C10 81°; C8-N9-C10-S11 178°; N9-C10-S11-H36 146°; C1-N2-C12-C13 155°; N2 on C3 equatorial; N9 on C8 axial | 2.38 |

### N[C@H]1CC[C@@H]([N+](=O)[O-])CC1

| conformer | shape | relative energy (kcal/mol) |
| --- | --- | --- |
| 1 | H11-N1-C2-C3 61°; C4-C5-N6-O7 62°; N1 on C2 axial; N6 on C5 equatorial | 0.00 |
| 2 | H11-N1-C2-C3 -58°; C4-C5-N6-O7 61°; N1 on C2 axial; N6 on C5 equatorial | 0.83 |
| 3 | H11-N1-C2-C3 71°; C4-C5-N6-O7 94° | 4.79 |
| 4 | H11-N1-C2-C3 56°; C4-C5-N6-O7 68° | 5.67 |
| 5 | H11-N1-C2-C3 65°; C4-C5-N6-O7 -45° | 5.70 |

### N[C@H]1CC[C@H]([N+](=O)[O-])CC1

| conformer | shape | relative energy (kcal/mol) |
| --- | --- | --- |
| 1 | H11-N1-C2-C3 61°; C4-C5-N6-O7 119°; N1 on C2 equatorial; N6 on C5 equatorial | 0.00 |
| 2 | H11-N1-C2-C3 -60°; C4-C5-N6-O7 -61°; N1 on C2 equatorial; N6 on C5 equatorial | 0.43 |
| 3 | H11-N1-C2-C3 -174°; C4-C5-N6-O7 125° | 5.20 |
| 4 | H11-N1-C2-C3 62°; C4-C5-N6-O7 -59° | 5.46 |
| 5 | H11-N1-C2-C3 59°; C4-C5-N6-O7 127° | 6.27 |

### CC(=O)CC(=O)C(=O)c1cccs1

| conformer | shape | relative energy (kcal/mol) |
| --- | --- | --- |
| 1 | C1-C2-C4-C5 -163°; C2-C4-C5-O6 -121°; C4-C5-C7-O8 24°; C5-C7-C9-C10 5° | 0.00 |
| 2 | C1-C2-C4-C5 171°; C2-C4-C5-O6 119°; C4-C5-C7-O8 -27°; C5-C7-C9-C10 -4° | 0.04 |
| 3 | C1-C2-C4-C5 149°; C2-C4-C5-O6 121°; C4-C5-C7-O8 -8°; C5-C7-C9-C10 -179° | 0.27 |
| 4 | C1-C2-C4-C5 76°; C2-C4-C5-O6 -2°; C4-C5-C7-O8 23°; C5-C7-C9-C10 2° | 1.54 |

### CC(=O)Nc1nc(CO)c[nH]1

| conformer | shape | relative energy (kcal/mol) |
| --- | --- | --- |
| 1 | C1-C2-N4-C5 179°; C2-N4-C5-N6 -180°; N6-C7-C8-O9 55°; C7-C8-O9-H18 -45°; hydrogen bond N11-H···O3 2.04 Å | 0.00 |
| 2 | C1-C2-N4-C5 177°; C2-N4-C5-N6 -179°; N6-C7-C8-O9 180°; C7-C8-O9-H18 -180°; hydrogen bond N11-H···O3 2.06 Å | 1.64 |
| 3 | C1-C2-N4-C5 -1°; C2-N4-C5-N6 -8°; N6-C7-C8-O9 56°; C7-C8-O9-H18 -47° | 8.08 |

### CN(C)CNC(=O)[C@@H](N)c1ccc(N)cc1

| conformer | shape | relative energy (kcal/mol) |
| --- | --- | --- |
| 1 | C1-N2-C4-N5 -69°; N2-C4-N5-C6 104°; C4-N5-C6-O7 12°; N5-C6-C8-N9 -26°; C6-C8-N9-H27 -72° | 0.00 |
| 2 | C1-N2-C4-N5 63°; N2-C4-N5-C6 99°; C4-N5-C6-O7 1°; N5-C6-C8-N9 -141°; C6-C8-N9-H27 -40° | 0.09 |
| 3 | C1-N2-C4-N5 -63°; N2-C4-N5-C6 100°; C4-N5-C6-O7 2°; N5-C6-C8-N9 -143°; C6-C8-N9-H27 -159° | 0.22 |
| 4 | C1-N2-C4-N5 -169°; N2-C4-N5-C6 -107°; C4-N5-C6-O7 -1°; N5-C6-C8-N9 -26°; C6-C8-N9-H27 -73° | 0.87 |
| 5 | C1-N2-C4-N5 69°; N2-C4-N5-C6 -108°; C4-N5-C6-O7 -13°; N5-C6-C8-N9 152°; C6-C8-N9-H27 30°; hydrogen bond N9-H···O7 2.19 Å | 1.21 |